Distorted molecules, computed positions (Å) and forces (eV/Å, ±0.009). Atoms in the order of the SMILES, hydrogens last

O=CC[C@H](CO)Oc1ccccc1

Energy above the relaxed shape: 2.578 eV

| atom | x (Å) | y (Å) | z (Å) | Fx (eV/Å) | Fy (eV/Å) | Fz (eV/Å) |
| --- | --- | --- | --- | --- | --- | --- |
| O1 | 1.074 | 0.989 | -3.351 | 0.062 | 0.014 | -0.013 |
| C2 | -0.073 | 1.083 | -2.982 | -0.123 | 0.005 | 0.054 |
| C3 | -0.653 | 0.326 | -1.823 | 0.152 | 0.269 | -0.201 |
| C4 | 0.326 | -0.653 | -1.194 | 0.998 | 0.169 | -5.306 |
| C5 | 0.432 | -1.943 | -1.984 | 0.983 | -0.171 | -2.952 |
| O6 | -0.813 | -2.607 | -2.076 | 0.037 | -0.097 | -0.310 |
| O7 | -0.166 | -1.313 | -0.211 | -1.290 | 3.151 | 10.973 |
| C8 | -0.006 | -0.171 | 1.136 | -0.827 | -1.907 | -0.732 |
| C9 | 0.638 | 1.060 | 1.056 | -0.039 | -0.652 | -0.775 |
| C10 | 0.716 | 1.866 | 2.192 | -0.022 | -0.031 | 0.075 |
| C11 | 0.159 | 1.460 | 3.394 | -0.060 | -0.135 | -0.049 |
| C12 | -0.485 | 0.226 | 3.463 | 0.051 | 0.175 | 0.123 |
| C13 | -0.570 | -0.585 | 2.343 | 0.000 | -0.538 | -0.898 |
| H14 | -0.771 | 1.763 | -3.501 | 0.004 | 0.023 | -0.036 |
| H15 | -1.545 | -0.206 | -2.164 | 0.016 | -0.032 | 0.020 |
| H16 | -0.995 | 1.063 | -1.092 | -0.057 | 0.006 | 0.030 |
| H17 | 1.322 | -0.212 | -1.127 | 0.117 | -0.066 | 0.389 |
| H18 | 1.183 | -2.581 | -1.513 | -0.007 | 0.127 | 0.018 |
| H19 | 0.752 | -1.717 | -2.999 | -0.034 | -0.317 | -0.260 |
| H20 | -1.104 | -2.778 | -1.177 | 0.023 | 0.006 | -0.107 |
| H21 | 1.085 | 1.402 | 0.135 | 0.031 | 0.027 | -0.040 |
| H22 | 1.220 | 2.820 | 2.122 | -0.002 | -0.021 | -0.047 |
| H23 | 0.223 | 2.093 | 4.267 | 0.000 | -0.010 | -0.010 |
| H24 | -0.925 | -0.105 | 4.393 | -0.001 | -0.022 | -0.007 |
| H25 | -1.064 | -1.546 | 2.382 | -0.013 | 0.028 | 0.063 |

CC(C)CC(=O)/C=C(\O)[S@](C)=O

Energy above the relaxed shape: 0.534 eV

| atom | x (Å) | y (Å) | z (Å) | Fx (eV/Å) | Fy (eV/Å) | Fz (eV/Å) |
| --- | --- | --- | --- | --- | --- | --- |
| C1 | 2.301 | 0.369 | -1.649 | 1.614 | 0.020 | 0.241 |
| C2 | 1.106 | -0.496 | -1.873 | -0.579 | 0.023 | -1.297 |
| C3 | 1.248 | -1.347 | -3.165 | -0.087 | 0.730 | 1.029 |
| C4 | 0.801 | -1.394 | -0.694 | 0.384 | 0.343 | 1.136 |
| C5 | 0.515 | -0.595 | 0.589 | 0.030 | -0.339 | -0.173 |
| O6 | 1.301 | -0.646 | 1.549 | -0.142 | -0.090 | -0.551 |
| C7 | -0.697 | 0.236 | 0.655 | 1.508 | -1.479 | -1.456 |
| C8 | -0.895 | 0.957 | 1.735 | -1.114 | 0.814 | 1.020 |
| O9 | -0.142 | 0.963 | 2.797 | -0.163 | 0.952 | 1.261 |
| S10 | -2.328 | 2.064 | 1.790 | 3.071 | 1.197 | 4.689 |
| C11 | -3.104 | 1.241 | 3.194 | -0.117 | -2.363 | -0.791 |
| O12 | -3.084 | 1.807 | 0.650 | -3.080 | -1.035 | -4.606 |
| H13 | 2.180 | 0.965 | -0.733 | 0.100 | 0.022 | -0.322 |
| H14 | 3.208 | -0.281 | -1.479 | -0.721 | 0.708 | -0.265 |
| H15 | 2.495 | 1.046 | -2.512 | -0.108 | -0.465 | 0.638 |
| H16 | 0.260 | 0.185 | -2.024 | -0.150 | -0.162 | 0.056 |
| H17 | 1.448 | -0.727 | -4.022 | 0.114 | 0.356 | -0.265 |
| H18 | 2.095 | -2.001 | -3.024 | 0.114 | -0.515 | -0.129 |
| H19 | 0.331 | -1.883 | -3.364 | -0.058 | -0.394 | 0.016 |
| H20 | -0.065 | -1.974 | -0.951 | -0.547 | -0.415 | 0.063 |
| H21 | 1.635 | -2.077 | -0.462 | -0.233 | 0.268 | -0.179 |
| H22 | -1.353 | 0.283 | -0.175 | -0.556 | 0.106 | -0.484 |
| H23 | 0.630 | 0.393 | 2.620 | 0.452 | -0.544 | -0.307 |
| H24 | -3.381 | 0.168 | 2.854 | 0.441 | 1.703 | 0.460 |
| H25 | -2.403 | 1.164 | 4.020 | -0.019 | 0.221 | 0.083 |
| H26 | -4.013 | 1.759 | 3.445 | -0.154 | 0.338 | 0.131 |